**Tautomers (computed, isolated molecules, 298.15 K, from a machine-learned potential, ±0.3 kcal/mol)**

| tautomer A | tautomer B | ΔH (A to B) (kcal/mol) | ΔG (A to B) (kcal/mol) |
| --- | --- | --- | --- |
| NCCC(=O)Br | NCC=C(O)Br | 16.0 | 16.8 |